Deprotonation enthalpies (computed, gas phase, 298.15 K, ±0.5 kcal/mol)

**CC(=O)OCN=C=S**

ion formed	atom	deprotonation enthalpy (kcal/mol)
[CH2-]C(=O)OCN=C=S	C	358.4

**C=Cc1cnccc1N**

ion formed	atom	deprotonation enthalpy (kcal/mol)
C=Cc1cnccc1[NH-]	N	353.8

**CC(C)C1CC(F)OC1=O**

ion formed	atom	deprotonation enthalpy (kcal/mol)
CC(C)[C-]1CC(F)OC1=O	C	360.5

**NC(=O)c1ncccc1CO**

ion formed	atom	deprotonation enthalpy (kcal/mol)
[NH-]C(=O)c1ncccc1CO	N	352.5

**O=[N+]([O-])c1ccc(CP(=O)(O)O)cc1**

ion formed	atom	deprotonation enthalpy (kcal/mol)
O=[N+]([O-])c1ccc(CP(=O)([O-])O)cc1	O	320.0